Tautomeric equilibria (calculated, isolated molecules, 298.15 K, from a machine-learned potential, ±0.5 kcal/mol)

tautomer A: tautomer B; ΔH (A to B) (kcal/mol); ΔG (A to B) (kcal/mol); B at equilibrium (%)
- CCCN(C)C(=O)CSC: CCCN(C)C(O)=CSC; 17.7; 18.5; <1